Calculated effects of one substituent (isolated molecules, 298.15 K, ±2 kJ/mol)

**Bond dissociation enthalpy**

substituent: molecule; product; bond dissociation enthalpy (kJ/mol)
2-thienyl: N=C(N)Cc1cccs1; N=[C]N + [CH2]c1cccs1; 316
vinyl: C=CCC(=N)N; [CH2]C=C + N=[C]N; 317
4-nitrophenyl: N=C(N)Cc1ccc([N+](=O)[O-])cc1; N=[C]N + [CH2]c1ccc([N+](=O)[O-])cc1; 321
4-cyanophenyl: N#Cc1ccc(CC(=N)N)cc1; [CH2]c1ccc(C#N)cc1 + N=[C]N; 322
4-aminophenyl: N=C(N)Cc1ccc(N)cc1; N=[C]N + [CH2]c1ccc(N)cc1; 325
4-(trifluoromethyl)phenyl: N=C(N)Cc1ccc(C(F)(F)F)cc1; N=[C]N + [CH2]c1ccc(C(F)(F)F)cc1; 325
phenyl: N=C(N)Cc1ccccc1; N=[C]N + [CH2]c1ccccc1; 327
cyano: N#CCC(=N)N; [CH2]C#N + N=[C]N; 341
formyl: N=C(N)CC=O; N=[C]N + [CH2]C=O; 345
dimethylphosphino: CP(C)CC(=N)N; [CH2]P(C)C + N=[C]N; 362
nitro: N=C(N)C[N+](=O)[O-]; N=[C]N + [CH2][N+](=O)[O-]; 368
silyl: N=C(N)C[SiH3]; N=[C]N + [CH2][SiH3]; 369
hydroxy: N=C(N)CO; N=[C]N + [CH2]O; 370
methyl: CCC(=N)N; [CH2]C + N=[C]N; 372
oxiranyl: N=C(N)CC1CO1; N=[C]N + [CH2]C1CO1; 372
propargyl: C#CCCC(=N)N; C#CC[CH2] + N=[C]N; 379
H: CC(=N)N; [CH3] + N=[C]N; 379
fluoromethyl: N=C(N)CCF; N=[C]N + [CH2]CF; 379
trifluoromethyl: N=C(N)CC(F)(F)F; N=[C]N + [CH2]C(F)(F)F; 380
difluoromethyl: N=C(N)CC(F)F; N=[C]N + [CH2]C(F)F; 382
2-oxopropyl: CC(=O)CCC(=N)N; [CH2]CC(C)=O + N=[C]N; 383
methoxymethyl: COCCC(=N)N; [CH2]COC + N=[C]N; 384
methylsulfinyl: CS(=O)CC(=N)N; [CH2]S(C)=O + N=[C]N; 389

**Deprotonation enthalpy**

substituent: molecule; product; deprotonation enthalpy (kJ/mol)
carboxy: CN(CC(=O)O)C(=O)CS(C)(=O)=O; CN(CC(=O)O)C(=O)[CH-]S(C)(=O)=O; 1389
methylsulfonyl: CN(CS(C)(=O)=O)C(=O)CS(C)(=O)=O; CN(CS(C)(=O)=O)C(=O)[CH-]S(C)(=O)=O; 1400
nitro: CN(C[N+](=O)[O-])C(=O)CS(C)(=O)=O; CN(C[N+](=O)[O-])C(=O)[CH-]S(C)(=O)=O; 1403
bromo: CN(CBr)C(=O)CS(C)(=O)=O; CN(CBr)C(=O)[CH-]S(C)(=O)=O; 1408
cyano: CN(CC#N)C(=O)CS(C)(=O)=O; CN(CC#N)C(=O)[CH-]S(C)(=O)=O; 1411
chloro: CN(CCl)C(=O)CS(C)(=O)=O; CN(CCl)C(=O)[CH-]S(C)(=O)=O; 1416
carbamoyl: CN(CC(N)=O)C(=O)CS(C)(=O)=O; CN(CC(N)=O)C(=O)[CH-]S(C)(=O)=O; 1419
trifluoromethyl: CN(CC(F)(F)F)C(=O)CS(C)(=O)=O; CN(CC(F)(F)F)C(=O)[CH-]S(C)(=O)=O; 1425
fluoro: CN(CF)C(=O)CS(C)(=O)=O; CN(CF)C(=O)[CH-]S(C)(=O)=O; 1427
acetamido: CC(=O)NCN(C)C(=O)CS(C)(=O)=O; CC(=O)NCN(C)C(=O)[CH-]S(C)(=O)=O; 1428
acetyl: CC(=O)CN(C)C(=O)CS(C)(=O)=O; CC(=O)CN(C)C(=O)[CH-]S(C)(=O)=O; 1429
acetoxy: CC(=O)OCN(C)C(=O)CS(C)(=O)=O; CC(=O)OCN(C)C(=O)[CH-]S(C)(=O)=O; 1432
formyl: CN(CC=O)C(=O)CS(C)(=O)=O; CN(CC=O)C(=O)[CH-]S(C)(=O)=O; 1433
methylthio: CSCN(C)C(=O)CS(C)(=O)=O; CSCN(C)C(=O)[CH-]S(C)(=O)=O; 1434
methoxy: COCN(C)C(=O)CS(C)(=O)=O; COCN(C)C(=O)[CH-]S(C)(=O)=O; 1435
mercapto: CN(CS)C(=O)CS(C)(=O)=O; CN(CS)C(=O)[CH-]S(C)(=O)=O; 1438
hydroxy: CN(CO)C(=O)CS(C)(=O)=O; CN(CO)C(=O)[CH-]S(C)(=O)=O; 1439
ethynyl: C#CCN(C)C(=O)CS(C)(=O)=O; C#CCN(C)C(=O)[CH-]S(C)(=O)=O; 1441
hydroxymethyl: CN(CCO)C(=O)CS(C)(=O)=O; CN(CCO)C(=O)[CH-]S(C)(=O)=O; 1442
phenyl: CN(Cc1ccccc1)C(=O)CS(C)(=O)=O; CN(Cc1ccccc1)C(=O)[CH-]S(C)(=O)=O; 1444
amino: CN(CN)C(=O)CS(C)(=O)=O; CN(CN)C(=O)[CH-]S(C)(=O)=O; 1446
benzyl: CN(CCc1ccccc1)C(=O)CS(C)(=O)=O; CN(CCc1ccccc1)C(=O)[CH-]S(C)(=O)=O; 1448
methoxycarbonyl: COC(=O)CN(C)C(=O)CS(C)(=O)=O; COC(=O)CN(C)C(=O)[CH-]S(C)(=O)=O; 1450
tert-butyl: CN(CC(C)(C)C)C(=O)CS(C)(=O)=O; CN(CC(C)(C)C)C(=O)[CH-]S(C)(=O)=O; 1453
vinyl: C=CCN(C)C(=O)CS(C)(=O)=O; C=CCN(C)C(=O)[CH-]S(C)(=O)=O; 1453
dimethylamino: CN(C)CN(C)C(=O)CS(C)(=O)=O; CN(C)CN(C)C(=O)[CH-]S(C)(=O)=O; 1454
isopropyl: CC(C)CN(C)C(=O)CS(C)(=O)=O; CC(C)CN(C)C(=O)[CH-]S(C)(=O)=O; 1455
H: CN(C)C(=O)CS(C)(=O)=O; CN(C)C(=O)[CH-]S(C)(=O)=O; 1456
cyclopropyl: CN(CC1CC1)C(=O)CS(C)(=O)=O; CN(CC1CC1)C(=O)[CH-]S(C)(=O)=O; 1457
aminomethyl: CN(CCN)C(=O)CS(C)(=O)=O; CN(CCN)C(=O)[CH-]S(C)(=O)=O; 1457
cyclobutyl: CN(CC1CCC1)C(=O)CS(C)(=O)=O; CN(CC1CCC1)C(=O)[CH-]S(C)(=O)=O; 1457
ethyl: CCCN(C)C(=O)CS(C)(=O)=O; CCCN(C)C(=O)[CH-]S(C)(=O)=O; 1460
methyl: CCN(C)C(=O)CS(C)(=O)=O; CCN(C)C(=O)[CH-]S(C)(=O)=O; 1463